**Electron affinities of radicals, computed (isolated molecules, 298.15 K, from a machine-learned potential, ±2 kJ/mol)**

| radical | anion | electron affinity (kJ/mol) |
| --- | --- | --- |
| CSN1CCC(C)[CH]C1=O | CSN1CCC(C)[CH-]C1=O | 163.6 |
| CSN1CC[C](C=O)CC1=O | CSN1CC[C-](C=O)CC1=O | 204.6 |
| CSN1CCC(C=O)[CH]C1=O | CSN1CCC(C=O)[CH-]C1=O | 204.1 |
| CSN1CCC(C[NH])CC1=O | CSN1CCC(C[NH-])CC1=O | 120.8 |
| CSN1CCC(CN)[CH]C1=O | CSN1CCC(CN)[CH-]C1=O | 178.8 |
| CSN1CCC(C[O])CC1=O | CSN1CCC(C[O-])CC1=O | 243.9 |
| CSN1CCC(CO)[CH]C1=O | CSN1CCC(CO)[CH-]C1=O | 179.0 |